# Bond dissociation enthalpies, computed (isolated molecules, 298.15 K, from a machine-learned potential, ±0.02 eV)

## C=Cc1cccc(NCc2ccccc2)c1

bond: radicals formed; bond dissociation enthalpy (eV)
C-C: [CH]=C (vinyl radical) + [c]1cccc(NCc2ccccc2)c1; 5.041
C-H: C=Cc1[c]ccc(NCc2ccccc2)c1 + [H] (hydrogen atom); 4.930
C-H: C=Cc1cc[c]c(NCc2ccccc2)c1 + [H] (hydrogen atom); 4.912
C-H: C=Cc1cccc(NCc2cc[c]cc2)c1 + [H] (hydrogen atom); 4.895
C-H: C=Cc1cccc(NCc2[c]cccc2)c1 + [H] (hydrogen atom); 4.878
C-H: C=Cc1c[c]cc(NCc2ccccc2)c1 + [H] (hydrogen atom); 4.877
C-H: C=Cc1cccc(NCc2c[c]ccc2)c1 + [H] (hydrogen atom); 4.874
C-H: C=Cc1[c]c(NCc2ccccc2)ccc1 + [H] (hydrogen atom); 4.851
C-H: [CH]=Cc1cccc(NCc2ccccc2)c1 + [H] (hydrogen atom); 4.824
C-H: C=[C]c1cccc(NCc2ccccc2)c1 + [H] (hydrogen atom); 4.509
C-N: C=Cc1c[c]ccc1 + [NH]Cc1ccccc1; 4.412
C-C: [CH2]Nc1cccc(C=C)c1 + [c]1ccccc1 (phenyl radical); 4.096
N-H: C=Cc1cccc([N]Cc2ccccc2)c1 + [H] (hydrogen atom); 3.901
C-H: C=Cc1cccc(N[CH]c2ccccc2)c1 + [H] (hydrogen atom); 3.500
C-N: C=Cc1cccc([NH])c1 + [CH2]c1ccccc1 (benzyl radical); 2.672

## CSc1cccc(S(=O)(=O)NC[N+](=O)[O-])c1

C-H: CSc1cc[c]c(S(=O)(=O)NC[N+](=O)[O-])c1 + [H] (hydrogen atom); 5.010
C-H: CSc1[c]c(S(=O)(=O)NC[N+](=O)[O-])ccc1 + [H] (hydrogen atom); 4.937
C-H: CSc1[c]ccc(S(=O)(=O)NC[N+](=O)[O-])c1 + [H] (hydrogen atom); 4.934
C-H: CSc1c[c]cc(S(=O)(=O)NC[N+](=O)[O-])c1 + [H] (hydrogen atom); 4.912
N-H: CSc1cccc(S(=O)(=O)[N]C[N+](=O)[O-])c1 + [H] (hydrogen atom); 4.701
C-H: [CH2]Sc1cccc(S(=O)(=O)NC[N+](=O)[O-])c1 + [H] (hydrogen atom); 4.106
C-N: CSc1cccc(S([NH])(=O)=O)c1 + [CH2][N+](=O)[O-]; 3.958
C-H: CSc1cccc(S(=O)(=O)N[CH][N+](=O)[O-])c1 + [H] (hydrogen atom); 3.941
C-S: C[S] + O=[N+]([O-])CNS(=O)(=O)c1c[c]ccc1; 3.827
C-S: CSc1c[c]ccc1 + O=[N+]([O-])CN[S](=O)=O; 3.817
N-S: CSc1cccc([S](=O)=O)c1 + [NH]C[N+](=O)[O-]; 3.222
C-S: [CH3] (methyl radical) + O=[N+]([O-])CNS(=O)(=O)c1cccc([S])c1; 3.051
C-N: [CH2]NS(=O)(=O)c1cccc(SC)c1 + O=[N+][O-]; 2.512

## O=C(O)c1cnccc1CO

C-H: O=C(O)c1cnc[c]c1CO + [H] (hydrogen atom); 4.932
O-H: [O]C(=O)c1cnccc1CO + [H] (hydrogen atom); 4.820
C-O: O=[C]c1cnccc1CO + [OH] (hydroxyl radical); 4.765
C-H: O=C(O)c1[c]nccc1CO + [H] (hydrogen atom); 4.684
C-H: O=C(O)c1cn[c]cc1CO + [H] (hydrogen atom); 4.671
C-C: O=[C]O + OCc1[c]cncc1; 4.650
O-H: [O]Cc1ccncc1C(=O)O + [H] (hydrogen atom); 4.599
C-C: O=C(O)c1[c]ccnc1 + [CH2]O; 4.379
C-O: [CH2]c1ccncc1C(=O)O + [OH] (hydroxyl radical); 3.647
C-H: O=C(O)c1cnccc1[CH]O + [H] (hydrogen atom); 3.388

## CSC=CC(O)C1CO1

C-H: CSC=[C]C(O)C1CO1 + [H] (hydrogen atom); 4.831
O-H: CSC=CC([O])C1CO1 + [H] (hydrogen atom); 4.729
C-H: CSC=CC(O)C1[CH]O1 + [H] (hydrogen atom); 4.541
C-H: CSC=CC(O)[C]1CO1 + [H] (hydrogen atom); 4.532
C-H: CS[C]=CC(O)C1CO1 + [H] (hydrogen atom); 4.488
C-C: [CH]=CSC + O[CH]C1CO1; 4.149
C-H: [CH2]SC=CC(O)C1CO1 + [H] (hydrogen atom); 4.094
C-S: C[S] + [CH]=CC(O)C1CO1; 3.749
C-O: CSC=C[CH]C1CO1 + [OH] (hydroxyl radical); 3.437
C-C: CSC=C[CH]O + [CH]1CO1; 3.365
C-H: CSC=C[C](O)C1CO1 + [H] (hydrogen atom); 3.297
C-S: [CH3] (methyl radical) + OC(C=C[S])C1CO1; 2.919

## CSCOC(=O)NCC=O

N-H: CSCOC(=O)[N]CC=O + [H] (hydrogen atom); 4.792
C-N: CSCO[C]=O + [NH]CC=O; 4.398
C-O: CSC[O] + O=[C]NCC=O; 4.176
C-H: [CH2]SCOC(=O)NCC=O + [H] (hydrogen atom); 4.128
C-H: CS[CH]OC(=O)NCC=O + [H] (hydrogen atom); 4.073
C-H: CSCOC(=O)NC[C]=O + [H] (hydrogen atom); 3.902
C-N: CSCOC([NH])=O + [CH2]C=O; 3.853
C-O: [CH2]SC + [O]C(=O)NCC=O; 3.508
C-H: CSCOC(=O)N[CH]C=O + [H] (hydrogen atom); 3.453
C-C: [CH2]NC(=O)OCSC + [CH]=O (formyl radical); 3.337
C-S: [CH3] (methyl radical) + O=CCNC(=O)OC[S]; 3.151
C-S: C[S] + [CH2]OC(=O)NCC=O; 3.094

## C=Cc1ncc(F)cn1

C-F: C=Cc1nc[c]cn1 + [F] (fluorine atom); 5.423
C-C: [CH]=C (vinyl radical) + Fc1cn[c]nc1; 5.028
C-H: [CH]=Cc1ncc(F)cn1 + [H] (hydrogen atom); 4.881
C-H: C=[C]c1ncc(F)cn1 + [H] (hydrogen atom); 4.877
C-H: C=Cc1n[c]c(F)cn1 + [H] (hydrogen atom); 4.632